Reaction enthalpies from bond strengths, calculated (isolated molecules, 298.15 K, bond dissociation enthalpies in kcal/mol, ±0.5 kcal/mol)

C=CC(O)C(=O)OC[N+](=O)[O-] + CCl -> CC(O)C(=O)OC[N+](=O)[O-] + C=CCl: ΔH -2.0 kcal/mol
  broken: C-C in C=CC(O)C(=O)OC[N+](=O)[O-] 84.9, C-Cl in CCl 83.6
  formed: C-C in CC(O)C(=O)OC[N+](=O)[O-] 75.9, C-Cl in C=CCl 94.6

C=CCOC(=O)C(O)Br + [H][H] -> Br + C=CCOC(=O)CO: ΔH -12.1 kcal/mol
  broken: Br-C in C=CCOC(=O)C(O)Br 55.8, H-H in [H][H] 104.1
  formed: Br-H in Br 87.2, C-H in C=CCOC(=O)CO 84.8